# Conformers (calculated, gas phase, atoms numbered as in the SMILES, hydrogens last, ±0.1 kcal/mol)

## C#CN(/C=N\O[C@H](C)C(F)(F)F)C(=O)c1cnc(OC=C)s1

| conformer | shape | relative energy (kcal/mol) |
| --- | --- | --- |
| 1 | C2-N3-C4-N5 40°; C4-N5-O6-C7 -179°; N5-O6-C7-C8 -77°; O6-C7-C9-F10 62°; C2-N3-C13-O14 173° | 0.00 |
| 2 | C2-N3-C4-N5 142°; C4-N5-O6-C7 -177°; N5-O6-C7-C8 -148°; O6-C7-C9-F10 -178°; C2-N3-C13-O14 148° | 0.60 |
| 3 | C2-N3-C4-N5 -142°; C4-N5-O6-C7 179°; N5-O6-C7-C8 -77°; O6-C7-C9-F10 60°; C2-N3-C13-O14 -146° | 1.41 |
| 4 | C2-N3-C4-N5 134°; C4-N5-O6-C7 -176°; N5-O6-C7-C8 -144°; O6-C7-C9-F10 64°; C2-N3-C13-O14 -19° | 1.72 |

## COc1cc(C(N)=O)ccc1[N+](=O)[O-]

| conformer | shape | relative energy (kcal/mol) |
| --- | --- | --- |
| 1 | C1-O2-C3-C4 -1°; C4-C5-C6-N7 -162°; C5-C6-N7-H19 20°; C10-C11-N12-O13 -134° | 0.00 |
| 2 | C1-O2-C3-C4 -1°; C4-C5-C6-N7 -163°; C5-C6-N7-H19 172°; C10-C11-N12-O13 135° | 0.05 |
| 3 | C1-O2-C3-C4 0°; C4-C5-C6-N7 -24°; C5-C6-N7-H19 -24°; C10-C11-N12-O13 -135° | 1.11 |
| 4 | C1-O2-C3-C4 -74°; C4-C5-C6-N7 163°; C5-C6-N7-H19 -20°; C10-C11-N12-O13 -42° | 2.18 |
| 5 | C1-O2-C3-C4 -80°; C4-C5-C6-N7 -22°; C5-C6-N7-H19 -173°; C10-C11-N12-O13 137° | 2.26 |

## CNC(=O)OCC(C)=O

| conformer | shape | relative energy (kcal/mol) |
| --- | --- | --- |
| 1 | C1-N2-C3-O4 11°; N2-C3-O5-C6 173°; C3-O5-C6-C7 -71°; O5-C6-C7-C8 171° | 0.00 |
| 2 | C1-N2-C3-O4 -9°; N2-C3-O5-C6 -174°; C3-O5-C6-C7 70°; O5-C6-C7-C8 -168° | 0.09 |
| 3 | C1-N2-C3-O4 5°; N2-C3-O5-C6 -177°; C3-O5-C6-C7 -81°; O5-C6-C7-C8 0° | 0.23 |
| 4 | C1-N2-C3-O4 -4°; N2-C3-O5-C6 -172°; C3-O5-C6-C7 71°; O5-C6-C7-C8 -169° | 0.23 |
| 5 | C1-N2-C3-O4 169°; N2-C3-O5-C6 174°; C3-O5-C6-C7 -72°; O5-C6-C7-C8 170° | 1.20 |

## C=C[C@H](CO)C[C@@H](C=C)[Si](C)(C)C

| conformer | shape | relative energy (kcal/mol) |
| --- | --- | --- |
| 1 | C1-C2-C3-C4 -107°; C2-C3-C4-O5 60°; C3-C4-O5-H20 -47°; C2-C3-C6-C7 -177°; C3-C6-C7-C8 56° | 0.00 |
| 2 | C1-C2-C3-C4 -103°; C2-C3-C4-O5 63°; C3-C4-O5-H20 -50°; C2-C3-C6-C7 -60°; C3-C6-C7-C8 169° | 0.44 |
| 3 | C1-C2-C3-C4 -123°; C2-C3-C4-O5 -68°; C3-C4-O5-H20 174°; C2-C3-C6-C7 179°; C3-C6-C7-C8 57° | 0.76 |
| 4 | C1-C2-C3-C4 -107°; C2-C3-C4-O5 63°; C3-C4-O5-H20 -48°; C2-C3-C6-C7 -58°; C3-C6-C7-C8 87° | 1.47 |
| 5 | C1-C2-C3-C4 -125°; C2-C3-C4-O5 -65°; C3-C4-O5-H20 -67°; C2-C3-C6-C7 179°; C3-C6-C7-C8 64° | 1.89 |

## OB(O)Cc1cccc(Oc2ccccc2)c1

| conformer | shape | relative energy (kcal/mol) |
| --- | --- | --- |
| 1 | H18-O1-B2-O3 -180°; O1-B2-O3-H19 0°; O1-B2-C4-C5 -14°; B2-C4-C5-C6 77°; C8-C9-O10-C11 -148° | 0.00 |
| 2 | H18-O1-B2-O3 0°; O1-B2-O3-H19 -180°; O1-B2-C4-C5 172°; B2-C4-C5-C6 -100°; C8-C9-O10-C11 -144° | 0.01 |
| 3 | H18-O1-B2-O3 0°; O1-B2-O3-H19 180°; O1-B2-C4-C5 -164°; B2-C4-C5-C6 105°; C8-C9-O10-C11 -139° | 0.03 |
| 4 | H18-O1-B2-O3 0°; O1-B2-O3-H19 -179°; O1-B2-C4-C5 169°; B2-C4-C5-C6 76°; C8-C9-O10-C11 -32° | 0.09 |

## O/N=C/[C@H]1CCC(O)(O)N1

| conformer | shape | relative energy (kcal/mol) |
| --- | --- | --- |
| 1 | H11-O1-N2-C3 -179°; N2-C3-C4-C5 120°; C6-C7-O8-H18 91°; C6-C7-O9-H19 146° | 0.00 |
| 2 | H11-O1-N2-C3 -179°; N2-C3-C4-C5 -116°; C6-C7-O8-H18 -91°; C6-C7-O9-H19 -149° | 0.51 |
| 3 | H11-O1-N2-C3 178°; N2-C3-C4-C5 -103°; C6-C7-O8-H18 68°; C6-C7-O9-H19 -169°; hydrogen bond O8-H···N2 2.21 Å | 1.48 |